Reaction enthalpies from bond strengths (computed, isolated molecules, 298.15 K, bond dissociation enthalpies in kcal/mol, ±0.5 kcal/mol)

COC(Cl)CO + O (water) -> COC(O)CO + Cl (hydrogen chloride); broken C-Cl in COC(Cl)CO 85.1, O-H in O (water) 118.6; formed C-O in COC(O)CO 100.8, Cl-H in Cl (hydrogen chloride) 103.0; ΔH 203.7 - 203.8 = -0.1 kcal/mol

COC(=O)c1cccc2ccc(SC)cc12 + CCl (chloromethane) -> C (methane) + CSc1ccc2cccc(C(=O)OCCl)c2c1; broken H-C in COC(=O)c1cccc2ccc(SC)cc12 99.1, C-Cl in CCl (chloromethane) 83.6; formed H-C in C (methane) 104.7, C-Cl in CSc1ccc2cccc(C(=O)OCCl)c2c1 82.2; ΔH 182.7 - 186.9 = -4.2 kcal/mol